Vibrations (calculated, gas phase, harmonic)

O=C(O)[C@H]1CCC[C@@H](Sc2nnns2)C1, C8H11N3O2S2:

Harmonic vibrations (cm^-1): 30, 34, 44, 65, 121, 138, 154, 218, 233, 251, 273, 324, 339, 385, 434, 466, 496, 529, 556, 594, 623, 645, 648, 715, 741, 768, 815, 869, 885, 915, 922, 943, 959, 1022, 1031, 1063, 1093, 1109, 1122, 1131, 1156, 1180, 1213, 1259, 1282, 1293, 1297, 1304, 1327, 1352, 1367, 1371, 1379, 1383, 1388, 1429, 1487, 1492, 1496, 1509, 1813, 3025, 3030, 3036, 3040, 3048, 3072, 3090, 3100, 3103, 3111, 3773
Zero-point energy: 124.2 kcal/mol
Entropy at 298.15 K (vibrations below 60 cm^-1 counted as 60): 502.6 J/(mol K)
Rotational constants (GHz): 1.376, 0.203, 0.188

C[C@H](O[C@@H]1CCc2nc([Si](C)(C)C)oc2C1)C(F)F, C13H21F2NO2Si:

Harmonic vibrations (cm^-1): 7, 22, 42, 49, 57, 74, 90, 130, 138, 154, 161, 169, 178, 187, 196, 212, 226, 232, 245, 268, 270, 331, 333, 357, 379, 410, 442, 484, 506, 539, 563, 607, 640, 662, 682, 688, 706, 713, 718, 771, 778, 780, 837, 869, 872, 874, 892, 907, 941, 947, 952, 1006, 1078, 1091, 1114, 1126, 1128, 1134, 1151, 1156, 1172, 1184, 1201, 1227, 1244, 1269, 1289, 1291, 1291, 1298, 1323, 1335, 1351, 1369, 1386, 1394, 1412, 1425, 1431, 1444, 1454, 1459, 1460, 1466, 1469, 1477, 1487, 1496, 1499, 1503, 1509, 1516, 1690, 3029, 3029, 3031, 3034, 3035, 3038, 3039, 3044, 3052, 3085, 3093, 3096, 3103, 3111, 3114, 3118, 3119, 3120, 3125, 3134, 3148
Zero-point energy: 205.6 kcal/mol
Entropy at 298.15 K (vibrations below 60 cm^-1 counted as 60): 640.6 J/(mol K)
Rotational constants (GHz): 0.906, 0.120, 0.115